Enthalpies of isomers (computed, isolated molecules, 298.15 K)

C11H16BN3O5S (±0.013 eV)

isomer	ΔH relative to the lowest isomer listed (eV)
COC(=O)O/N=C/[C@H]1CS[C@]1(CCc1ncc[nH]1)B(O)O	0.000
COC(=O)O/N=C/[C@H]1CS[C@@]1(CCc1ncc[nH]1)B(O)O	0.126
COC(=O)O/N=C\[C@H]1CS[C@@]1(CCc1ncc[nH]1)B(O)O	0.133
COC(=O)O/N=C\[C@H]1CS[C@]1(CCc1ncc[nH]1)B(O)O	0.199

C9H18OSSi (±0.01 eV)

isomer	ΔH relative to the lowest isomer listed (eV)
C=C[C@H](O/C=C\[Si](C)(C)C)SC	0.000
C=C[C@H](O/C=C/[Si](C)(C)C)SC	0.023

C13H17NO (±0.03 eV)

isomer	ΔH relative to the lowest isomer listed (eV)
CC(C)(C)c1ccc2cc(CN)oc2c1	0.000
CCc1cccc(C(=O)NCC2CC2)c1	0.255
C=C[C@H](Cc1ccccc1)O/C=C\CN	1.613
C=C(C)CN(C)/C=C/Oc1ccccc1	1.874
CN(/C=C/C1CC1)COc1ccccc1	2.038

C5H9NO4 (±0.02 eV)

isomer	ΔH relative to the lowest isomer listed (eV)
CC(=O)NCC(O)(O)C=O	0.000
O=[N+]([O-])CC(O)(O)C1CC1	3.635

C9H16O (±0.009 eV)

isomer	ΔH relative to the lowest isomer listed (eV)
CC(C)(C)C/C=C/CC=O	0.000
CC(C)(C)C/C=C\CC=O	0.042

C3H9BN2O2 (±0.016 eV)

isomer	ΔH relative to the lowest isomer listed (eV)
OB(O)N1CCCN1	0.000
C/N=C(/CN)B(O)O	0.434